Enthalpies of isomers (computed, isolated molecules, 298.15 K)

**C11H10O (±0.2 kcal/mol)**

{"isomer": "C#Cc1cccc(/C=C\\CO)c1", "relative_enthalpy_kcal_per_mol": 2.1}
{"isomer": "C#Cc1cccc(/C=C/CO)c1", "relative_enthalpy_kcal_per_mol": 0.0}

**C9H15BrN2O4 (±0.3 kcal/mol)**

{"isomer": "COC(=O)[C@@]1(Br)CCCN(C(N)=O)[C@H]1OC", "relative_enthalpy_kcal_per_mol": 1.8}
{"isomer": "COC(=O)[C@@]1(Br)CCCN(C(N)=O)[C@@H]1OC", "relative_enthalpy_kcal_per_mol": 0.0}

**C11H10FNO2 (±0.2 kcal/mol)**

{"isomer": "O=[N+]([O-])c1ccc(/C=C\\[C@@H]2C[C@@H]2F)cc1", "relative_enthalpy_kcal_per_mol": 2.1}
{"isomer": "O=[N+]([O-])c1ccc(/C=C\\[C@@H]2C[C@H]2F)cc1", "relative_enthalpy_kcal_per_mol": 1.5}
{"isomer": "O=[N+]([O-])c1ccc(/C=C/[C@@H]2C[C@H]2F)cc1", "relative_enthalpy_kcal_per_mol": 0.6}
{"isomer": "O=[N+]([O-])c1ccc(/C=C/[C@@H]2C[C@@H]2F)cc1", "relative_enthalpy_kcal_per_mol": 0.0}

**C9H9N3O (±0.2 kcal/mol)**

{"isomer": "COc1ccc(/C=C/N=[N+]=[N-])cc1", "relative_enthalpy_kcal_per_mol": 0.0}
{"isomer": "COc1ccc(/C=C\\N=[N+]=[N-])cc1", "relative_enthalpy_kcal_per_mol": 0.0}

**C8H14O2S (±0.5 kcal/mol)**

{"isomer": "C=C(C)[C@@H](CC=O)C[S@@](C)=O", "relative_enthalpy_kcal_per_mol": 34.0}
{"isomer": "C=C(C)C[C@@H](CC=O)[S@@](C)=O", "relative_enthalpy_kcal_per_mol": 32.4}
{"isomer": "CC(=O)OCSCC1CCC1", "relative_enthalpy_kcal_per_mol": 14.5}
{"isomer": "CS[C@@H](CC1CCC1)C(=O)O", "relative_enthalpy_kcal_per_mol": 6.0}
{"isomer": "O=C(O)CCSCC1CCC1", "relative_enthalpy_kcal_per_mol": 5.9}
{"isomer": "CSC[C@@H](C(=O)O)C1CCC1", "relative_enthalpy_kcal_per_mol": 5.0}
{"isomer": "CS[C@@H]1CCC[C@@H](C(C)=O)O1", "relative_enthalpy_kcal_per_mol": 4.5}
{"isomer": "CC(=O)CCSCCC(C)=O", "relative_enthalpy_kcal_per_mol": 0.0}

**C6H11BrOS (±0.19 kcal/mol)**

{"isomer": "C=C(C)[C@@H](Br)C[S@@](C)=O", "relative_enthalpy_kcal_per_mol": 0.3}
{"isomer": "C=C(C)[C@@H](Br)C[S@](C)=O", "relative_enthalpy_kcal_per_mol": 0.0}

**C8H11BN2O3 (±0.6 kcal/mol)**

{"isomer": "Nc1ccc(/C(CB(O)O)=N/O)cc1", "relative_enthalpy_kcal_per_mol": 38.7}
{"isomer": "C=Cc1ncc(B(O)OCO)c(C)n1", "relative_enthalpy_kcal_per_mol": 32.7}
{"isomer": "O=CN(CB(O)O)Cc1ccncc1", "relative_enthalpy_kcal_per_mol": 15.2}
{"isomer": "O=C(Cc1ccncc1)NCB(O)O", "relative_enthalpy_kcal_per_mol": 6.6}
{"isomer": "CN(C(N)=O)c1cccc(B(O)O)c1", "relative_enthalpy_kcal_per_mol": 0.0}

**C6H9F (±0.17 kcal/mol)**

{"isomer": "C=C(C)[C@@H]1C[C@@H]1F", "relative_enthalpy_kcal_per_mol": 1.4}
{"isomer": "C=C(C)[C@@H]1C[C@H]1F", "relative_enthalpy_kcal_per_mol": 0.0}